## Bond dissociation enthalpy by substituent (calculated, isolated molecules, 298.15 K, ±2 kJ/mol)

substituent: molecule, product, bond dissociation enthalpy (kJ/mol)
methoxy: COc1c[nH]c(C2CC2)n1, COC1=C[N]C(C2CC2)=N1 + [H], 333
hydroxy: Oc1c[nH]c(C2CC2)n1, OC1=C[N]C(C2CC2)=N1 + [H], 344
mercapto: Sc1c[nH]c(C2CC2)n1, SC1=C[N]C(C2CC2)=N1 + [H], 352
acetoxy: CC(=O)Oc1c[nH]c(C2CC2)n1, CC(=O)OC1=C[N]C(C2CC2)=N1 + [H], 366
hydroxymethyl: OCc1c[nH]c(C2CC2)n1, OCC1=C[N]C(C2CC2)=N1 + [H], 370
isopropyl: CC(C)c1c[nH]c(C2CC2)n1, CC(C)C1=C[N]C(C2CC2)=N1 + [H], 371
tert-butyl: CC(C)(C)c1c[nH]c(C2CC2)n1, CC(C)(C)C1=C[N]C(C2CC2)=N1 + [H], 373
acetyl: CC(=O)c1c[nH]c(C2CC2)n1, CC(=O)C1=C[N]C(C2CC2)=N1 + [H], 384
carbamoyl: NC(=O)c1c[nH]c(C2CC2)n1, NC(=O)C1=C[N]C(C2CC2)=N1 + [H], 384
formyl: O=Cc1c[nH]c(C2CC2)n1, O=CC1=C[N]C(C2CC2)=N1 + [H], 386
methylsulfonyl: CS(=O)(=O)c1c[nH]c(C2CC2)n1, CS(=O)(=O)C1=C[N]C(C2CC2)=N1 + [H], 392
nitro: O=[N+]([O-])c1c[nH]c(C2CC2)n1, O=[N+]([O-])C1=C[N]C(C2CC2)=N1 + [H], 393

acetamido: CC(=O)NCCCc1ccc(F)cc1, CC(=O)NCC[CH]c1ccc(F)cc1 + [H], 365
H: CCCc1ccc(F)cc1, CC[CH]c1ccc(F)cc1 + [H], 369
cyclopropyl: Fc1ccc(CCCC2CC2)cc1, Fc1ccc([CH]CCC2CC2)cc1 + [H], 369
amino: NCCCc1ccc(F)cc1, NCC[CH]c1ccc(F)cc1 + [H], 371
hydroxy: OCCCc1ccc(F)cc1, OCC[CH]c1ccc(F)cc1 + [H], 372
chloro: Fc1ccc(CCCCl)cc1, Fc1ccc([CH]CCCl)cc1 + [H], 375
bromo: Fc1ccc(CCCBr)cc1, Fc1ccc([CH]CCBr)cc1 + [H], 376

acetoxy: CC(=O)OCC(N)CC1CC1, CC(=O)OC[C](N)CC1CC1 + [H], 372
mercapto: NC(CS)CC1CC1, N[C](CS)CC1CC1 + [H], 374
tert-butyl: CC(C)(C)CC(N)CC1CC1, CC(C)(C)C[C](N)CC1CC1 + [H], 378
isopropyl: CC(C)CC(N)CC1CC1, CC(C)C[C](N)CC1CC1 + [H], 379
trifluoromethyl: NC(CC1CC1)CC(F)(F)F, N[C](CC1CC1)CC(F)(F)F + [H], 379
cyclopropyl: NC(CC1CC1)CC1CC1, N[C](CC1CC1)CC1CC1 + [H], 380
H: CC(N)CC1CC1, C[C](N)CC1CC1 + [H], 380
carbamoyl: NC(=O)CC(N)CC1CC1, N[C](CC(N)=O)CC1CC1 + [H], 381
methoxycarbonyl: COC(=O)CC(N)CC1CC1, COC(=O)C[C](N)CC1CC1 + [H], 382
phenyl: NC(Cc1ccccc1)CC1CC1, N[C](Cc1ccccc1)CC1CC1 + [H], 383
carboxy: NC(CC(=O)O)CC1CC1, N[C](CC(=O)O)CC1CC1 + [H], 383
benzyl: NC(CCc1ccccc1)CC1CC1, N[C](CCc1ccccc1)CC1CC1 + [H], 383